# Conformers (computed, gas phase, atoms numbered as in the SMILES, hydrogens last, ±0.004 eV)

## C#C[C@@H]1C[C@H]([N+](=O)[O-])C(=O)O1

| conformer | shape | energy above the lowest (eV) |
| --- | --- | --- |
| 1 | C4-C5-N6-O7 -45° | 0.000 |
| 2 | C4-C5-N6-O7 -64° | 0.054 |

## C#C[C@@H]1C[C@@H]([N+](=O)[O-])OC1=O

| conformer | shape | energy above the lowest (eV) |
| --- | --- | --- |
| 1 | C4-C5-N6-O7 81° | 0.000 |
| 2 | C4-C5-N6-O7 -101° | 0.121 |

## C#C[C@@H]1C[C@H]([N+](=O)[O-])OC1=O

| conformer | shape | energy above the lowest (eV) |
| --- | --- | --- |
| 1 | C4-C5-N6-O7 80° | 0.000 |
| 2 | C4-C5-N6-O7 98° | 0.064 |

## C#C[C@@H]1C[C@H](c2ccccc2)C(=O)O1

| conformer | shape | energy above the lowest (eV) |
| --- | --- | --- |
| 1 | C4-C5-C6-C7 105° | 0.000 |
| 2 | C4-C5-C6-C7 -173° | 0.023 |
| 3 | C4-C5-C6-C7 64° | 0.036 |
| 4 | C4-C5-C6-C7 -16° | 0.052 |